## Enthalpies of isomers of C8H15NO3 (calculated, gas phase, 298.15 K, ±0.9 kJ/mol)

isomer	ΔH relative to the lowest isomer listed (kJ/mol)
CC(C)(C)/C=N/OC(=O)CCO	0.0
CC(C)(C)/C=N\OC(=O)CCO	11.1